## Computed conformers (isolated molecules, atoms numbered as in the SMILES, hydrogens last, machine-learned potential, ±0.1 kcal/mol)

### OCCc1nnc2c(c1OC(F)(F)F)O[C@@H](CO)[C@@H]2Br

| conformer | shape | ΔE (kcal/mol) |
| --- | --- | --- |
| 1 | H21-O1-C2-C3 68°; O1-C2-C3-C4 -66°; C2-C3-C4-N5 8°; C8-C9-O10-C11 -38°; C9-O10-C11-F12 -154°; hydrogen bond O1-H···N5 2.12 Å | 0.00 |
| 2 | H21-O1-C2-C3 -68°; O1-C2-C3-C4 66°; C2-C3-C4-N5 -8°; C8-C9-O10-C11 -5°; C9-O10-C11-F12 -177°; hydrogen bond O1-H···N5 2.13 Å | 0.27 |
| 3 | H21-O1-C2-C3 69°; O1-C2-C3-C4 -65°; C2-C3-C4-N5 6°; C8-C9-O10-C11 -82°; C9-O10-C11-F12 62°; hydrogen bond O1-H···N5 2.13 Å | 0.93 |
| 4 | H21-O1-C2-C3 -67°; O1-C2-C3-C4 66°; C2-C3-C4-N5 -9°; C8-C9-O10-C11 -11°; C9-O10-C11-F12 68°; hydrogen bond O1-H···N5 2.10 Å | 1.26 |
| 5 | H21-O1-C2-C3 171°; O1-C2-C3-C4 -63°; C2-C3-C4-N5 -75°; C8-C9-O10-C11 -85°; C9-O10-C11-F12 -62° | 1.59 |

### OCCc1nnc2c(c1OC(F)(F)F)O[C@@H](CO)[C@H]2Br

| conformer | shape | ΔE (kcal/mol) |
| --- | --- | --- |
| 1 | H21-O1-C2-C3 69°; O1-C2-C3-C4 -65°; C2-C3-C4-N5 7°; C8-C9-O10-C11 -26°; C9-O10-C11-F12 -161°; hydrogen bond O1-H···N5 2.13 Å | 0.00 |
| 2 | H21-O1-C2-C3 68°; O1-C2-C3-C4 -67°; C2-C3-C4-N5 10°; C8-C9-O10-C11 -30°; C9-O10-C11-F12 -160°; hydrogen bond O1-H···N5 2.12 Å | 0.32 |
| 3 | H21-O1-C2-C3 68°; O1-C2-C3-C4 -65°; C2-C3-C4-N5 7°; C8-C9-O10-C11 0°; C9-O10-C11-F12 -179°; hydrogen bond O1-H···N5 2.12 Å | 1.24 |
| 4 | H21-O1-C2-C3 -173°; O1-C2-C3-C4 63°; C2-C3-C4-N5 74°; C8-C9-O10-C11 85°; C9-O10-C11-F12 -178° | 1.87 |
| 5 | H21-O1-C2-C3 175°; O1-C2-C3-C4 178°; C2-C3-C4-N5 94°; C8-C9-O10-C11 -4°; C9-O10-C11-F12 -176° | 3.56 |

### CO[C@@H]1CS[C@@H]2CO[C@H](C)[C@](C)(N)[C@@]2(S)C1

| conformer | shape | ΔE (kcal/mol) |
| --- | --- | --- |
| 1 | C1-O2-C3-C4 -166°; C9-C11-N13-H33 -81°; C11-C14-S15-H35 166°; O2 on C3 axial; C7 on C6 equatorial; C11 on C14 equatorial; S15 on C14 axial; S5 on C6 equatorial; C10 on C9 axial; C12 on C11 axial; N13 on C11 equatorial; S15 on C14 axial; C16 on C14 equatorial | 0.00 |
| 2 | C1-O2-C3-C4 -64°; C9-C11-N13-H33 -83°; C11-C14-S15-H35 154°; O2 on C3 axial; C7 on C6 equatorial; C11 on C14 equatorial; S15 on C14 axial; S5 on C6 equatorial; C10 on C9 axial; C12 on C11 axial; N13 on C11 equatorial; S15 on C14 axial; C16 on C14 equatorial | 0.42 |
| 3 | C1-O2-C3-C4 -170°; C9-C11-N13-H33 56°; C11-C14-S15-H35 -169°; O2 on C3 axial; C7 on C6 equatorial; C11 on C14 equatorial; S15 on C14 axial; S5 on C6 equatorial; C10 on C9 axial; C12 on C11 axial; N13 on C11 equatorial; S15 on C14 axial; C16 on C14 equatorial | 2.79 |
| 4 | C1-O2-C3-C4 -172°; C9-C11-N13-H33 51°; C11-C14-S15-H35 23°; O2 on C3 axial; C7 on C6 equatorial; C11 on C14 equatorial; S15 on C14 axial; S5 on C6 equatorial; C10 on C9 axial; C12 on C11 axial; N13 on C11 equatorial; S15 on C14 axial; C16 on C14 equatorial | 4.24 |
| 5 | C1-O2-C3-C4 -69°; C9-C11-N13-H33 68°; C11-C14-S15-H35 -177°; O2 on C3 axial; C7 on C6 equatorial; C11 on C14 equatorial; S15 on C14 axial; S5 on C6 equatorial; C10 on C9 axial; C12 on C11 axial; N13 on C11 equatorial; S15 on C14 axial; C16 on C14 equatorial | 4.27 |